Conformers, computed (isolated molecules, atoms numbered as in the SMILES, hydrogens last, ±0.1 kcal/mol):

C#Cc1c(C#N)cc(Br)cc1OC

conformer	shape	ΔE (kcal/mol)
1	C10-C11-O12-C13 0°	0.00
2	C10-C11-O12-C13 105°	2.77

19
C#Cc1c(C#N)cc(Br)cc1OC conformer 1, 0.00 kcal/mol
C -0.9109 -2.2864 2.3238
C -0.7794 -1.4255 1.4897
C -0.6605 -0.4030 0.5075
C -1.7816 0.3082 0.0631
C -3.0746 0.0026 0.6034
N -4.1309 -0.2234 1.0202
C -1.6792 1.3143 -0.8997
C -0.4290 1.5978 -1.4143
Br -0.2527 2.9477 -2.7163
C 0.7117 0.9167 -1.0019
C 0.5971 -0.0830 -0.0407
O 1.6352 -0.7993 0.4263
C 2.9196 -0.5056 -0.0999
H -1.0303 -3.0435 3.0584
H -2.5566 1.8493 -1.2266
H 1.6660 1.1722 -1.4322
H 2.9507 -0.6821 -1.1756
H 3.2030 0.5253 0.1143
H 3.6022 -1.1825 0.4004

19
C#Cc1c(C#N)cc(Br)cc1OC conformer 2, 2.77 kcal/mol
C 2.7102 1.4656 0.2865
C 1.6962 0.8772 0.0033
C 0.5157 0.1671 -0.3578
C 0.5570 -0.8519 -1.3259
C 1.8069 -1.2030 -1.9349
N 2.8063 -1.5050 -2.4357
C -0.5955 -1.5295 -1.7184
C -1.8033 -1.1816 -1.1340
Br -3.3718 -2.0803 -1.6577
C -1.8786 -0.1875 -0.1688
C -0.7236 0.4806 0.2202
O -0.8305 1.4833 1.1334
C -0.3658 1.1296 2.4379
H 3.6054 1.9840 0.5271
H -0.5408 -2.3051 -2.4664
H -2.8197 0.0852 0.2847
H -0.9869 0.3360 2.8552
H 0.6750 0.8101 2.4082
H -0.4561 2.0251 3.0431

C#Cc1c(C(=O)Nc2c(O)cnc(Cl)c2F)ncn1/C(Cl)=N/O

conformer	shape	ΔE (kcal/mol)
1	C3-C4-C5-O6 0°; C4-C5-N7-C8 172°; C5-N7-C8-C9 33°; C8-C9-O10-H26 -29°; C18-N19-C20-Cl21 124°; hydrogen bond N7-H···N17 2.19 Å; hydrogen bond O10-H···O6 1.65 Å	0.00
2	C3-C4-C5-O6 -1°; C4-C5-N7-C8 174°; C5-N7-C8-C9 33°; C8-C9-O10-H26 -28°; C18-N19-C20-Cl21 -51°; hydrogen bond N7-H···N17 2.19 Å; hydrogen bond O10-H···O6 1.65 Å	0.61
3	C3-C4-C5-O6 2°; C4-C5-N7-C8 -174°; C5-N7-C8-C9 -31°; C8-C9-O10-H26 27°; C18-N19-C20-Cl21 -122°; hydrogen bond N7-H···N17 2.20 Å; hydrogen bond O10-H···O6 1.65 Å	2.55
4	C3-C4-C5-O6 -3°; C4-C5-N7-C8 174°; C5-N7-C8-C9 31°; C8-C9-O10-H26 -27°; C18-N19-C20-Cl21 59°; hydrogen bond N7-H···N17 2.18 Å; hydrogen bond O10-H···O6 1.65 Å	3.73
5	C3-C4-C5-O6 -171°; C4-C5-N7-C8 -174°; C5-N7-C8-C9 -33°; C8-C9-O10-H26 29°; C18-N19-C20-Cl21 -42°; hydrogen bond O10-H···O6 1.64 Å	4.71

C#Cc1c(C(=O)Nc2c(O)cnc(Cl)c2F)ncn1/C(Cl)=N\O

conformer	shape	ΔE (kcal/mol)
1	C3-C4-C5-O6 2°; C4-C5-N7-C8 -173°; C5-N7-C8-C9 -33°; C8-C9-O10-H26 29°; C18-N19-C20-Cl21 -120°; hydrogen bond N7-H···N17 2.19 Å; hydrogen bond O10-H···O6 1.65 Å	0.00
2	C3-C4-C5-O6 2°; C4-C5-N7-C8 -174°; C5-N7-C8-C9 -32°; C8-C9-O10-H26 28°; C18-N19-C20-Cl21 -66°; hydrogen bond N7-H···N17 2.19 Å; hydrogen bond O10-H···O6 1.65 Å	0.28
3	C3-C4-C5-O6 -169°; C4-C5-N7-C8 -172°; C5-N7-C8-C9 -35°; C8-C9-O10-H26 29°; C18-N19-C20-Cl21 -123°; hydrogen bond O10-H···O6 1.65 Å	4.45